## Computed geometry (isolated molecules, Å, at the energy minimum)

### C=CCNC(=O)[C@H](CC)CS, C8H15NOS

26
C=CCNC(=O)[C@H](CC)CS
S 0.316 -3.545 -2.444
H -1.494 -2.072 -1.902
C -0.608 0.032 -0.594
N -1.131 0.142 0.655
H -1.628 2.587 3.509
H 1.666 -0.129 -1.979
H -0.793 -0.485 1.363
H 1.831 0.745 0.363
C -0.863 2.405 1.557
H 0.174 -1.879 0.007
C -0.425 -1.937 -2.056
H -0.194 3.678 3.100
C -1.816 1.355 1.074
H 3.371 0.058 -0.140
C 0.211 -1.218 -0.866
O -0.795 0.873 -1.458
H -2.528 1.101 1.858
C -0.892 2.916 2.786
H -0.128 -4.184 -1.356
H 2.314 -0.854 0.931
H -2.365 1.715 0.206
H 2.209 -1.713 -1.438
H -0.301 -1.330 -2.950
C 1.662 -0.821 -1.135
H -0.125 2.741 0.837
C 2.331 -0.180 0.073

Rotational constants (GHz): 1.912, 0.414, 0.376

### CC(=O)[C@H](C)C(=O)NCC(=O)O, C7H11NO4

23
CC(=O)[C@H](C)C(=O)NCC(=O)O
H 2.862 0.419 0.799
C 1.918 -0.122 0.804
O -1.092 -0.004 1.667
H 2.570 2.731 -0.280
H 1.989 -0.953 0.104
C -2.282 -1.329 -0.461
O -1.816 -2.594 1.548
H -0.515 -0.509 -1.372
N -1.015 -0.621 -0.501
H 1.747 -0.514 1.804
C -2.213 -2.665 0.276
H -1.640 -1.659 1.785
H 2.086 2.945 -1.987
C -0.545 0.041 0.563
O -2.515 -3.702 -0.246
H -2.597 -1.532 -1.478
H 1.028 3.474 -0.658
C 1.058 1.378 -0.965
O 0.802 0.774 -1.989
H -3.026 -0.700 0.032
C 0.756 0.808 0.409
C 1.739 2.715 -0.986
H 0.701 1.620 1.133

Rotational constants (GHz): 1.975, 0.490, 0.446

### CC(=O)[C@H](CC1CC1)C(=O)NCC(F)(F)F, C10H14F3NO2

30
CC(=O)[C@H](CC1CC1)C(=O)NCC(F)(F)F
H -2.631 -2.397 1.265
C 1.992 0.284 -3.538
H 1.295 -1.709 -3.561
H -1.605 -1.555 2.462
F 0.852 0.836 -3.977
H -2.611 1.113 2.855
H 0.764 -1.072 1.579
H -2.515 1.209 1.038
C -1.050 -1.229 0.434
C 0.234 0.880 0.825
F 2.781 0.095 -4.600
H -1.181 3.174 3.031
H -1.092 3.258 1.214
C -2.038 1.405 1.987
H -0.985 -2.977 1.639
C 1.731 -1.027 -2.833
H 1.248 1.284 0.867
F 2.582 1.175 -2.742
H -0.246 1.289 -0.067
N 0.871 -0.848 -1.701
C 1.341 -0.963 -0.433
H 2.683 -1.422 -2.485
C 0.336 -0.651 0.670
C -0.538 1.286 2.050
C -1.619 -2.097 1.516
C -1.184 2.638 2.094
O -1.666 -0.986 -0.586
H -0.128 0.927 2.986
O 2.496 -1.239 -0.165
H -0.117 -0.682 -1.821

Rotational constants (GHz): 0.853, 0.273, 0.251

### CC(=O)[C@H](CCO)C(=O)NCC(C)C, C10H19NO3

33
CC(=O)[C@H](CCO)C(=O)NCC(C)C
C -1.597 -1.606 0.608
H -2.297 -2.194 1.205
C -1.646 -0.706 3.841
H 3.392 -0.368 -1.391
H 0.672 0.756 -2.220
H -2.318 0.197 1.511
H -2.506 -2.373 -1.177
H 2.529 1.597 0.026
N 0.743 0.664 0.467
O -1.231 1.394 -0.360
H 3.445 2.032 -2.329
C 2.376 -0.470 -1.782
C -0.707 -0.589 2.675
C 1.543 1.481 -0.426
H -2.909 0.353 -0.759
C 2.438 1.860 -2.715
H -2.507 -1.318 3.576
H 1.165 0.083 1.176
H 1.080 2.465 -0.495
C 1.682 0.884 -1.824
H -1.130 -1.123 4.699
O -3.277 -0.540 -0.810
H 1.840 -1.176 -1.147
H -1.383 -1.045 -1.464
H 2.445 -0.902 -2.780
C -2.168 -1.411 -0.794
C -0.595 0.688 0.422
H -2.025 0.288 4.086
H 2.534 1.469 -3.727
C -1.347 -0.267 1.339
H -0.659 -2.163 0.543
O 0.488 -0.782 2.797
H 1.928 2.822 -2.771

Rotational constants (GHz): 0.906, 0.429, 0.349

### CC(=O)[C@H](CS(C)(=O)=O)C(=O)NCN, C7H14N2O4S

28
CC(=O)[C@H](CS(C)(=O)=O)C(=O)NCN
N 2.553 -2.526 1.258
C -0.337 -0.146 -1.417
H -0.724 2.765 -1.545
H 3.017 -2.314 0.385
N 1.292 -0.410 1.240
C -2.742 0.168 1.648
O -2.995 0.017 -0.714
H 1.686 0.343 0.693
C -0.227 2.435 -2.454
C -2.246 0.083 0.234
O 1.719 1.430 -1.063
H -2.151 0.878 2.227
H -3.789 0.453 1.648
H -1.218 -0.167 -2.058
O -0.485 -1.807 1.398
H 1.730 -3.078 1.057
H -0.946 2.158 -3.219
S 0.794 1.039 -2.099
H 1.674 -1.612 2.877
C -0.730 0.156 0.030
H -2.619 -0.810 2.110
H -0.451 1.183 0.286
C 2.178 -1.325 1.958
C 0.024 -0.780 0.972
H 0.182 -1.101 -1.515
H 0.444 3.209 -2.817
H 3.071 -0.760 2.212
O 1.297 0.517 -3.333

Rotational constants (GHz): 0.672, 0.516, 0.334

### CC(=O)CNC(=O)[C@H](CN)N(C)C, C8H17N3O2

30
CC(=O)CNC(=O)[C@H](CN)N(C)C
N 0.222 -3.253 0.946
O 0.487 2.879 0.293
H 0.933 -2.677 1.378
C 2.100 1.116 0.264
C 0.236 -0.344 0.698
H 0.389 -2.512 -0.992
H -0.484 -3.388 1.658
H 0.697 0.322 -1.133
N -1.370 -0.486 -1.137
H -2.964 0.540 -0.173
N 1.075 0.230 -0.202
C -2.258 -1.319 -1.936
O 0.425 -0.303 1.904
H 2.238 4.410 1.346
C -0.893 -1.153 0.073
H -3.115 -1.693 -1.356
H -1.173 -3.193 -0.568
C 1.591 2.508 0.616
H 2.557 3.036 2.423
H -2.643 -0.720 -2.759
C -0.359 -2.573 -0.200
H 2.568 0.684 1.148
C 2.552 3.372 1.385
H -1.408 1.402 -0.208
H 3.567 3.266 1.004
H -1.725 -2.166 -2.358
H -2.368 1.268 -1.680
H -1.683 -1.220 0.837
H 2.873 1.225 -0.499
C -2.067 0.746 -0.773

Rotational constants (GHz): 1.227, 0.499, 0.396